Conformers, computed (isolated molecules, atoms numbered as in the SMILES, hydrogens last, machine-learned potential, ±0.004 eV)

**CC(C)(C)NC(N)=O**

conformer  shape                                                   relative energy (eV)
1          C1-C2-N5-C6 58°; C2-N5-C6-N7 -171°; N5-C6-N7-H19 -166°  0.000
2          C1-C2-N5-C6 -74°; C2-N5-C6-N7 33°; N5-C6-N7-H19 167°    0.125

**NCCC(=O)C1CC1**

conformer  shape                                                                   relative energy (eV)
1          H9-N1-C2-C3 73°; N1-C2-C3-C4 -66°; C2-C3-C4-O5 -3°; C3-C4-C6-C7 -145°   0.000
2          H9-N1-C2-C3 60°; N1-C2-C3-C4 -65°; C2-C3-C4-O5 -3°; C3-C4-C6-C7 -147°   0.035
3          H9-N1-C2-C3 -69°; N1-C2-C3-C4 -177°; C2-C3-C4-O5 2°; C3-C4-C6-C7 -148°  0.075
4          H9-N1-C2-C3 -59°; N1-C2-C3-C4 -180°; C2-C3-C4-O5 0°; C3-C4-C6-C7 -146°  0.099

**CS[C@@H]1CCC[C@@H](C(=O)N[C@@]2(Br)NCCC[C@H]2C(F)F)C1**

conformer  shape                                                                                                                                                                                                    relative energy (eV)
1          C1-S2-C3-C4 -162°; C6-C7-C8-O9 117°; C7-C8-N10-C11 162°; C8-N10-C11-Br12 -74°; C16-C17-C18-F19 -43°; hydrogen bond N13-H···O9 1.93 Å                                                                     0.000
2          C1-S2-C3-C4 -63°; C6-C7-C8-O9 78°; C7-C8-N10-C11 -175°; C8-N10-C11-Br12 50°; C16-C17-C18-F19 -74°; S2 on C3 axial; C8 on C7 equatorial; N10 on C11 axial; Br12 on C11 equatorial; C18 on C17 equatorial  0.275
3          C1-S2-C3-C4 -62°; C6-C7-C8-O9 29°; C7-C8-N10-C11 -154°; C8-N10-C11-Br12 64°; C16-C17-C18-F19 -51°                                                                                                        0.333
4          C1-S2-C3-C4 71°; C6-C7-C8-O9 110°; C7-C8-N10-C11 -176°; C8-N10-C11-Br12 60°; C16-C17-C18-F19 -37°                                                                                                        0.339
5          C1-S2-C3-C4 -67°; C6-C7-C8-O9 30°; C7-C8-N10-C11 -173°; C8-N10-C11-Br12 -175°; C16-C17-C18-F19 173°                                                                                                      0.340

**CS[C@@H]1CCC[C@@H](C(=O)N[C@]2(Br)NCCC[C@H]2C(F)F)C1**

conformer  shape                                                                                                                                                                                                                               relative energy (eV)
1          C1-S2-C3-C4 -73°; C6-C7-C8-O9 34°; C7-C8-N10-C11 -164°; C8-N10-C11-Br12 69°; C16-C17-C18-F19 54°; S2 on C3 axial; C8 on C7 equatorial; N10 on C11 axial; Br12 on C11 equatorial; C18 on C17 axial; hydrogen bond N13-H···O9 2.17 Å  0.000
2          C1-S2-C3-C4 -63°; C6-C7-C8-O9 88°; C7-C8-N10-C11 -172°; C8-N10-C11-Br12 82°; C16-C17-C18-F19 74°; hydrogen bond N13-H···O9 1.93 Å                                                                                                   0.091
3          C1-S2-C3-C4 -72°; C6-C7-C8-O9 52°; C7-C8-N10-C11 10°; C8-N10-C11-Br12 58°; C16-C17-C18-F19 -58°                                                                                                                                     0.195

**CS[C@@H]1CCC[C@H](C(=O)N[C@@]2(Br)NCCC[C@@H]2C(F)F)C1**

conformer  shape                                                                                                                                                                                                                                          relative energy (eV)
1          C1-S2-C3-C4 70°; C6-C7-C8-O9 -29°; C7-C8-N10-C11 159°; C8-N10-C11-Br12 -72°; C16-C17-C18-F19 -54°; S2 on C3 equatorial; C8 on C7 equatorial; N10 on C11 equatorial; Br12 on C11 axial; C18 on C17 equatorial; hydrogen bond N13-H···O9 1.93 Å  0.000
2          C1-S2-C3-C4 -170°; C6-C7-C8-O9 -33°; C7-C8-N10-C11 173°; C8-N10-C11-Br12 176°; C16-C17-C18-F19 85°; S2 on C3 equatorial; C8 on C7 equatorial; N10 on C11 equatorial; Br12 on C11 axial; C18 on C17 equatorial                                  0.091
3          C1-S2-C3-C4 -65°; C6-C7-C8-O9 97°; C7-C8-N10-C11 174°; C8-N10-C11-Br12 175°; C16-C17-C18-F19 85°; S2 on C3 equatorial; C8 on C7 equatorial; N10 on C11 equatorial; Br12 on C11 axial; C18 on C17 equatorial                                    0.133
4          C1-S2-C3-C4 65°; C6-C7-C8-O9 -60°; C7-C8-N10-C11 11°; C8-N10-C11-Br12 177°; C16-C17-C18-F19 84°; S2 on C3 equatorial; C8 on C7 equatorial; N10 on C11 equatorial; Br12 on C11 axial; C18 on C17 equatorial                                     0.201

**CS[C@@H](C[S@@](C)=O)OC(C)=O**

conformer  shape                                                                                        relative energy (eV)
1          C1-S2-C3-C4 126°; S2-C3-C4-S5 -62°; C3-C4-S5-C6 -161°; S2-C3-O8-C9 78°; C3-O8-C9-C10 -177°   0.000
2          C1-S2-C3-C4 176°; S2-C3-C4-S5 -171°; C3-C4-S5-C6 -179°; S2-C3-O8-C9 132°; C3-O8-C9-C10 168°  0.017
3          C1-S2-C3-C4 173°; S2-C3-C4-S5 179°; C3-C4-S5-C6 72°; S2-C3-O8-C9 137°; C3-O8-C9-C10 179°     0.020
4          C1-S2-C3-C4 163°; S2-C3-C4-S5 -178°; C3-C4-S5-C6 -93°; S2-C3-O8-C9 103°; C3-O8-C9-C10 167°   0.041